Relaxed molecules, computed positions (Å). Atoms in the order of the SMILES, hydrogens last

# CC(=O)N[C@@H]1C[C@@H]1OC(F)(F)F

atom  x (Å)   y (Å)   z (Å)
C1    -1.407  -1.501  -2.272
C2    -1.392  -1.282  -0.780
O3    -2.354  -1.506  -0.072
N4    -0.225  -0.771  -0.286
C5    -0.062  -0.493  1.097
C6    -0.898  0.610   1.688
C7    0.557   0.822   1.492
O8    0.903   1.747   0.480
C9    2.169   1.665   0.051
F10   2.454   0.470   -0.498
F11   2.356   2.590   -0.869
F12   3.059   1.849   1.028
H13   -2.037  -2.355  -2.494
H14   -0.411  -1.657  -2.684
H15   -1.842  -0.622  -2.747
H16   0.569   -0.684  -0.893
H17   0.168   -1.338  1.732
H18   -1.273  0.499   2.691
H19   -1.551  1.110   0.989
H20   1.219   0.849   2.344

# CC[C@@H]1NC(=O)[C@H]1CO

atom  x (Å)   y (Å)   z (Å)
C1    -1.954  -1.830  -0.831
C2    -1.205  -1.159  0.311
C3    -0.249  -0.098  -0.179
N4    0.904   -0.606  -0.951
C5    1.839   0.024   -0.178
O6    3.020   0.221   -0.312
C7    0.774   0.480   0.830
C8    0.776   1.976   1.060
O9    0.862   2.700   -0.155
H10   -2.524  -1.100  -1.406
H11   -2.648  -2.583  -0.463
H12   -1.259  -2.327  -1.510
H13   -1.912  -0.692  1.000
H14   -0.641  -1.902  0.879
H15   -0.772  0.698   -0.715
H16   0.975   -0.860  -1.924
H17   0.807   -0.067  1.772
H18   1.601   2.237   1.728
H19   -0.154  2.287   1.535
H20   1.757   2.600   -0.490

# CC(=O)NCSSCC(=O)O

atom  x (Å)   y (Å)   z (Å)
C1    -0.414  -1.429  -2.052
C2    -0.527  -1.202  -0.573
O3    0.431   -1.341  0.184
N4    -1.750  -0.841  -0.110
C5    -1.900  -0.331  1.216
S6    -1.791  1.505   1.320
S7    -0.222  1.937   0.116
C8    1.223   1.538   1.157
C9    2.434   1.416   0.246
O10   3.207   2.321   0.087
O11   2.577   0.249   -0.388
H12   0.116   -0.578  -2.480
H13   0.181   -2.321  -2.226
H14   -1.381  -1.527  -2.538
H15   -2.453  -0.607  -0.790
H16   -1.129  -0.778  1.835
H17   -2.883  -0.569  1.619
H18   1.020   0.595   1.661
H19   1.394   2.340   1.867
H20   1.864   -0.378  -0.152